# Enthalpies of isomers, computed (isolated molecules, 298.15 K)

## C5H6F2 (±0.3 kcal/mol)

isomer: ΔH relative to the lowest isomer listed (kcal/mol)
C=C/C=C/C(F)F: 0.0
F/C=C\C=C\CF: 8.4
C#CCCC(F)F: 13.3
C#C[C@@H](F)CCF: 24.2

## C12H20N6O3 (±0.3 kcal/mol)

CC(=O)N[C@@H]1[C@@H](C)C[C@@H](O)C[C@H]1NC(=O)n1nnnc1C: 0.0
CC(=O)N[C@@H]1[C@H](C)C[C@H](O)C[C@@H]1NC(=O)n1nnnc1C: 0.9
CC(=O)N[C@@H]1[C@@H](NC(=O)n2nnnc2C)C[C@H](O)C[C@@H]1C: 1.8

## C9H17NO (±0.2 kcal/mol)

CC[C@@H]1CCC(=O)[C@H](CN)C1: 0.0
CC[C@@H]1CCC(=O)[C@@H](CN)C1: 2.3

## C5H10O2S3 (±0.5 kcal/mol)

COC(=O)CSSCSC: 0.0
C[S@@](=O)CSSC[C@H]1CO1: 46.5

## C5H6FNO2 (±0.19 kcal/mol)

O=C[C@@H]1NC(=O)[C@H]1CF: 0.0
O=C[C@@H]1NC(=O)[C@@H]1CF: 0.4

## C6H8N2O2 (±0.5 kcal/mol)

Cc1cc(CC(=O)O)n[nH]1: 0.0
CCc1cc(C(=O)O)n[nH]1: 1.1
COc1cc([C@@H]2CO2)[nH]n1: 56.8

## C13H17NO2S (±0.3 kcal/mol)

O=C(O)[C@@H]1CCC[C@@H]1NCSc1ccccc1: 0.0
O=C(O)[C@@H]1CCC[C@H]1NCSc1ccccc1: 1.2

## C15H29N5O3 (±1 kcal/mol)

CC(=O)N[C@@H](O)[C@H]1CNCC[C@@H](NC(=O)[C@@H]2CNCCCN2)C1: 0.0
CN(CC(N)=O)CC(=O)N[C@@H]1C[C@H](C[C@]2(CO)CCCN2)CN1: 8.3
CO[C@@H]1CC[C@@]2(NC(=O)N[C@H]3CN[C@@H](N)C3)[C@@H](CC[C@@H]2NO)C1: 36.2
CC[C@@]1([C@@H](NO)[C@H]2C[C@@H]3CC[C@@H](C(N)=O)N[C@H]3N2)CCNCO1: 47.5
CN1C[C@@](/C=N\O)(/C=N/O)[C@H]2N[C@@H](C(C)(C)CCN)CC[C@@]21O: 88.9